## Reaction enthalpies from bond strengths, computed (gas phase, 298.15 K, bond dissociation enthalpies in kcal/mol, ±0.6 kcal/mol)

CS(=O)(=O)c1ccc(Cl)nc1 + CCl (chloromethane) → C (methane) + CS(=O)(=O)c1cnc(Cl)c(Cl)c1
Broken: H-C in CS(=O)(=O)c1ccc(Cl)nc1 115.0, C-Cl in CCl (chloromethane) 83.6
Formed: H-C in C (methane) 104.7, C-Cl in CS(=O)(=O)c1cnc(Cl)c(Cl)c1 95.5
ΔH = 198.6 - 200.2 = -1.6 kcal/mol

CSC(C=O)C=Cc1ccc(N)cc1 + Cl (hydrogen chloride) → CSC(C=O)C=Cc1ccc(N)c(Cl)c1 + [H][H] (hydrogen)
Broken: C-H in CSC(C=O)C=Cc1ccc(N)cc1 113.4, Cl-H in Cl (hydrogen chloride) 103.0
Formed: C-Cl in CSC(C=O)C=Cc1ccc(N)c(Cl)c1 98.4, H-H in [H][H] (hydrogen) 104.1
ΔH = 216.4 - 202.5 = 13.9 kcal/mol

CN(C)C1C(=O)OCC1C1CC1 + ClCl (chlorine) → ClC1CC1 (chlorocyclopropane) + CN(C)C1C(=O)OCC1Cl
Broken: C-C in CN(C)C1C(=O)OCC1C1CC1 97.9, Cl-Cl in ClCl (chlorine) 57.8
Formed: C-Cl in ClC1CC1 (chlorocyclopropane) 91.7, C-Cl in CN(C)C1C(=O)OCC1Cl 81.8
ΔH = 155.7 - 173.5 = -17.8 kcal/mol

NCNS(=O)(=O)CO + F (hydrogen fluoride) → NCF + NS(=O)(=O)CO
Broken: C-N in NCNS(=O)(=O)CO 87.3, F-H in F (hydrogen fluoride) 136.3
Formed: C-F in NCF 113.6, N-H in NS(=O)(=O)CO 107.4
ΔH = 223.6 - 221.0 = 2.6 kcal/mol